Computed vibrations of CS[C@H]1N[C@H]1C(C)C, C6H13NS (isolated molecules, harmonic)

Harmonic vibrations (cm^-1): 56, 70, 119, 154, 174, 224, 234, 250, 331, 336, 389, 489, 547, 714, 742, 782, 871, 889, 936, 963, 975, 979, 988, 1052, 1092, 1152, 1162, 1180, 1201, 1257, 1289, 1325, 1341, 1360, 1361, 1406, 1423, 1452, 1476, 1491, 1494, 1498, 1511, 1518, 3028, 3030, 3045, 3048, 3101, 3106, 3114, 3116, 3121, 3138, 3148, 3150, 3465
Zero-point energy: 115.6 kcal/mol
Entropy at 298.15 K (vibrations below 60 cm^-1 counted as 60): 413.6 J/(mol K)
Rotational constants (GHz): 3.253, 0.993, 0.863